Electron affinities of radicals (computed, isolated molecules, 298.15 K, ±2 kJ/mol)

radical: anion, electron affinity (kJ/mol)
C=CCC(=C=O)[CH]C#N: C=CCC(=C=O)[CH-]C#N, 154.2
[CH2]S(=O)(=O)CC(=O)N=[N+]=[N-]: [CH2-]S(=O)(=O)CC(=O)N=[N+]=[N-], 258.2
O=C(NC([S])S)c1ccccc1: O=C(NC([S-])S)c1ccccc1, 281.5
CC([N]C(=O)c1ccccc1)C(C)(C)C: CC([N-]C(=O)c1ccccc1)C(C)(C)C, 288.5
COC(Cc1ccc([N+](=O)[O-])cc1)(OC)B([O])O: COC(Cc1ccc([N+](=O)[O-])cc1)(OC)B([O-])O, 322.8
O=C([CH]C(F)(F)F)C[N+](=O)[O-]: O=C([CH-]C(F)(F)F)C[N+](=O)[O-], 331.8
O=C([N]C(S)S)c1ccccc1: O=C([N-]C(S)S)c1ccccc1, 338.7
CS(=O)(=O)[CH]C(=O)N=[N+]=[N-]: CS(=O)(=O)[CH-]C(=O)N=[N+]=[N-], 352.4
N#CC1=Cc2cccc([N+](=O)[O-])c2[N]1: N#Cc1cc2cccc([N+](=O)[O-])c2[n-]1, 371.2